Tautomers, calculated (isolated molecules, 298.15 K, machine-learned potential, ±0.02 eV)

| tautomer A | tautomer B | ΔH (A to B) (eV) | ΔG (A to B) (eV) | B at equilibrium (%) |
| --- | --- | --- | --- | --- |
| CC(O)=CC(O)=NCN(C)C | CC(=O)CC(=O)NCN(C)C | -0.348 | -0.415 | >99 |
| CC(O)=CC(=O)NCN(C)C | CC(=O)CC(=O)NCN(C)C | 0.041 | 0.008 | 42 |
| C=C(O)CC(=O)NCN(C)C | CC(=O)CC(=O)NCN(C)C | -0.453 | -0.487 | >99 |
| C=C(O)CC(O)=NCN(C)C | CC(=O)CC(=O)NCN(C)C | -0.855 | -0.917 | >99 |
| C=C(O)CC(=O)NC[N+](=O)[O-] | CC(=O)CC(=O)NC[N+](=O)[O-] | -0.520 | -0.535 | >99 |
| CC(=O)CC(=O)NC=[N+]([O-])O | CC(=O)CC(=O)NC[N+](=O)[O-] | -0.548 | -0.525 | >99 |
| CC(O)=CC(=O)NC=[N+]([O-])O | CC(=O)CC(=O)NC[N+](=O)[O-] | -0.537 | -0.551 | >99 |
| CC(=O)C=C(O)NC[N+](=O)[O-] | CC(=O)CC(=O)NC[N+](=O)[O-] | -0.240 | -0.255 | >99 |
| CC(=O)CC(O)=NCc1ccccc1 | CC(=O)CC(=O)NCc1ccccc1 | -0.592 | -0.601 | >99 |
| CC(O)=CC(=O)NCc1ccccc1 | CC(=O)CC(=O)NCc1ccccc1 | 0.057 | 0.022 | 30 |
| C=C(O)C=C(O)NCc1ccccc1 | CC(=O)CC(=O)NCc1ccccc1 | -1.259 | -1.271 | >99 |
| CC(O)=CC(O)=NCc1ccccc1 | CC(=O)CC(=O)NCc1ccccc1 | -0.757 | -0.791 | >99 |
| C=C(O)C=C(O)NCc1cccs1 | CC(=O)CC(=O)NCc1cccs1 | -1.288 | -1.302 | >99 |
| CC(=O)CC(O)=NCc1cccs1 | CC(=O)CC(=O)NCc1cccs1 | -0.592 | -0.593 | >99 |
| CC(=O)C=C(O)NCc1cccs1 | CC(=O)CC(=O)NCc1cccs1 | -0.227 | -0.242 | >99 |
| CC(O)=CC(O)=NCc1cccs1 | CC(=O)CC(=O)NCc1cccs1 | -0.550 | -0.598 | >99 |
| C=C(O)CCC(O)=NCc1ccc(Cl)cc1 | CC(=O)CCC(=O)NCc1ccc(Cl)cc1 | -1.177 | -1.200 | >99 |
| C=C(O)CCC(=O)NCc1ccc(Cl)cc1 | CC(=O)CCC(=O)NCc1ccc(Cl)cc1 | -0.540 | -0.553 | >99 |
| C=C(O)CC=C(O)NCc1ccc(Cl)cc1 | CC(=O)CCC(=O)NCc1ccc(Cl)cc1 | -1.731 | -1.742 | >99 |
| CC(O)=CC=C(O)NCc1ccc(Cl)cc1 | CC(=O)CCC(=O)NCc1ccc(Cl)cc1 | -1.388 | -1.380 | >99 |
| CC(O)=CCN=C(O)CC1CCC1 | CC(=O)CCNC(=O)CC1CCC1 | -1.049 | -1.095 | >99 |
| CC(O)=CCNC(=O)CC1CCC1 | CC(=O)CCNC(=O)CC1CCC1 | -0.589 | -0.603 | >99 |
| CC(=O)CCN=C(O)CC1CCC1 | CC(=O)CCNC(=O)CC1CCC1 | -0.605 | -0.644 | >99 |
| CC(=O)CCNC(O)=CC1CCC1 | CC(=O)CCNC(=O)CC1CCC1 | -1.199 | -1.196 | >99 |